Computed reaction enthalpies from bond strengths (isolated molecules, 298.15 K, bond dissociation enthalpies in kcal/mol, from a machine-learned potential, ±0.6 kcal/mol)

CCCNC(=O)c1cccc(C(C)C)c1 + bromine (BrBr) → hydrogen bromide (Br) + CC(Br)CNC(=O)c1cccc(C(C)C)c1; broken H-C in CCCNC(=O)c1cccc(C(C)C)c1 99.3, Br-Br in bromine (BrBr) 46.0; formed H-Br in hydrogen bromide (Br) 87.2, C-Br in CC(Br)CNC(=O)c1cccc(C(C)C)c1 73.1; ΔH 145.3 - 160.3 = -15.0 kcal/mol